# Bond lengths and angles, calculated (gas phase, atoms numbered as in the SMILES, hydrogens last)

## CC(=O)C/C(C)=C/OC(F)(F)F

bond: length (Å)
C1-C2: 1.505
C2=O3: 1.210
C2-C4: 1.522
C4-C5: 1.506
C5-C6: 1.496
C5=C7: 1.329
C7-O8: 1.393
O8-C9: 1.344
C9-F10: 1.317
C9-F11: 1.335
C9-F12: 1.336

angle: value (degrees)
C1-C2-O3: 122.5
C1-C2-C4: 116.4
O3-C2-C4: 121.1
C2-C4-C5: 109.8
C4-C5-C6: 117.5
C4-C5-C7: 118.8
C6-C5-C7: 123.7
C5-C7-O8: 120.5
C7-O8-C9: 115.2
O8-C9-F10: 108.1
O8-C9-F11: 112.2
O8-C9-F12: 112.4
F10-C9-F11: 108.7
F10-C9-F12: 108.5

## CC(=O)C/C(C)=C\OC(F)(F)F

bond: length (Å)
C1-C2: 1.504
C2=O3: 1.211
C2-C4: 1.523
C4-C5: 1.505
C5-C6: 1.497
C5=C7: 1.329
C7-O8: 1.395
O8-C9: 1.345
C9-F10: 1.335
C9-F11: 1.318
C9-F12: 1.333

angle: value (degrees)
C1-C2-O3: 122.7
C1-C2-C4: 116.3
O3-C2-C4: 121.0
C2-C4-C5: 108.4
C4-C5-C6: 117.3
C4-C5-C7: 122.2
C6-C5-C7: 120.5
C5-C7-O8: 120.0
C7-O8-C9: 115.5
O8-C9-F10: 112.2
O8-C9-F11: 108.0
O8-C9-F12: 112.4
F10-C9-F11: 108.6
F10-C9-F12: 106.9